Computed conformers (isolated molecules, atoms numbered as in the SMILES, hydrogens last, ±0.4 kJ/mol)

**CN(C)c1cnccc1C=O**

conformer: shape, relative energy (kJ/mol)
1: C1-N2-C4-C5 114°; C8-C9-C10-O11 -17°, 0.00
2: C1-N2-C4-C5 12°; C8-C9-C10-O11 -166°, 4.37
3: C1-N2-C4-C5 111°; C8-C9-C10-O11 0°, 19.02
4: C1-N2-C4-C5 85°; C8-C9-C10-O11 15°, 19.30

**CN(C)c1cnccc1S(C)(=O)=O**

1: C1-N2-C4-C5 -97°; C8-C9-S10-C11 -119°, 0.00
2: C1-N2-C4-C5 90°; C8-C9-S10-C11 -4°, 21.22

**COC(=O)c1ccncc1-c1ccccc1**

1: C1-O2-C3-O4 -4°; O2-C3-C5-C6 135°; C9-C10-C11-C12 127°, 0.00
2: C1-O2-C3-O4 1°; O2-C3-C5-C6 40°; C9-C10-C11-C12 52°, 3.42
3: C1-O2-C3-O4 0°; O2-C3-C5-C6 -57°; C9-C10-C11-C12 54°, 7.74

**COC(=O)c1ccncc1C**

1: C1-O2-C3-O4 0°; O2-C3-C5-C6 2°, 0.00
2: C1-O2-C3-O4 0°; O2-C3-C5-C6 -174°, 3.68

**COC(=O)c1ccncc1C(=O)OC**

1: C1-O2-C3-O4 9°; O2-C3-C5-C6 -117°; C9-C10-C11-O12 -157°; C10-C11-O13-C14 -178°, 0.00
2: C1-O2-C3-O4 4°; O2-C3-C5-C6 -135°; C9-C10-C11-O12 39°; C10-C11-O13-C14 -179°, 1.55
3: C1-O2-C3-O4 1°; O2-C3-C5-C6 29°; C9-C10-C11-O12 52°; C10-C11-O13-C14 -175°, 2.23
4: C1-O2-C3-O4 2°; O2-C3-C5-C6 -52°; C9-C10-C11-O12 142°; C10-C11-O13-C14 178°, 3.10

**COC(=O)c1ccncc1C(C)=O**

1: C1-O2-C3-O4 -9°; O2-C3-C5-C6 114°; C9-C10-C11-C12 -18°, 0.00
2: C1-O2-C3-O4 1°; O2-C3-C5-C6 5°; C9-C10-C11-C12 -105°, 1.17
3: C1-O2-C3-O4 2°; O2-C3-C5-C6 -153°; C9-C10-C11-C12 -119°, 2.55
4: C1-O2-C3-O4 -171°; O2-C3-C5-C6 85°; C9-C10-C11-C12 18°, 25.41
5: C1-O2-C3-O4 176°; O2-C3-C5-C6 107°; C9-C10-C11-C12 150°, 33.12